## Geometry and vibrations, computed (isolated molecules, Å, at the energy minimum)

### NC[C@@H](N)c1ccccc1, C8H12N2

Frequencies (harmonic, cm-1): 40, 101, 116, 186, 228, 272, 334, 345, 373, 412, 517, 539, 623, 627, 714, 770, 808, 860, 865, 882, 919, 938, 992, 1008, 1018, 1041, 1050, 1070, 1099, 1123, 1170, 1181, 1195, 1219, 1250, 1324, 1332, 1352, 1374, 1401, 1430, 1488, 1495, 1532, 1632, 1642, 1655, 1670, 2988, 3010, 3090, 3170, 3180, 3190, 3200, 3207, 3495, 3516, 3578, 3600
Zero-point energy: 120.7 kcal/mol
Entropy at 298.15 K (vibrations below 60 cm^-1 counted as 60): 401.6 J/(mol K)
Rotational constants (GHz): 3.093, 0.761, 0.707

22
NC[C@@H](N)c1ccccc1 C8H12N2
C 0.9730 -0.3640 -0.5489
C -0.0456 0.5230 0.1185
C -1.3584 0.5870 -0.3507
C -0.6445 2.0351 1.9118
H 0.9738 -1.8737 0.9651
H -0.2674 -2.0830 -0.2729
H 1.8563 -3.5432 -0.2920
H 0.8680 0.6484 -2.3197
H -0.3593 2.6003 2.7879
N 0.8334 -0.3131 -2.0055
H -1.6279 0.0278 -1.2358
C -2.3038 1.3662 0.3061
H 1.3190 1.2195 1.6169
H 1.9708 -0.0520 -0.2184
C 0.7799 -1.8113 -0.1057
H -3.3180 1.4071 -0.0664
C -1.9508 2.0905 1.4402
N 1.7209 -2.6850 -0.8067
H -2.6873 2.6956 1.9497
H 1.3387 -2.9490 -1.7048
H 1.6290 -0.7825 -2.4203
C 0.3003 1.2564 1.2518

### NC[C@@H](c1ccccc1)c1ccc(F)cc1, C14H14FN

Frequencies (harmonic, cm-1): 22, 38, 51, 88, 149, 156, 204, 219, 271, 283, 347, 358, 408, 417, 423, 442, 475, 543, 560, 628, 632, 653, 710, 719, 737, 784, 832, 839, 849, 853, 858, 894, 927, 959, 975, 980, 988, 1005, 1018, 1035, 1047, 1060, 1097, 1110, 1133, 1167, 1173, 1178, 1204, 1216, 1222, 1264, 1279, 1298, 1321, 1331, 1349, 1363, 1365, 1425, 1450, 1484, 1517, 1534, 1549, 1631, 1642, 1653, 1655, 1659, 2981, 3047, 3075, 3169, 3179, 3181, 3185, 3191, 3200, 3208, 3213, 3214, 3501, 3588
Zero-point energy: 155.3 kcal/mol
Entropy at 298.15 K (vibrations below 60 cm^-1 counted as 60): 488.9 J/(mol K)
Rotational constants (GHz): 0.862, 0.325, 0.271

30
NC[C@@H](c1ccccc1)c1ccc(F)cc1 C14H14FN
H 2.4169 1.1539 -2.7176
H -3.6891 1.2665 -1.0196
C -0.2644 -1.1456 0.8023
H 2.1263 -2.3351 2.9076
C 0.0869 1.1068 -0.2252
C -0.5989 -2.3450 0.1782
H -1.3633 -2.3686 -0.5853
C 0.7271 -1.1638 1.7875
C 0.1736 2.4477 0.1453
H 0.8595 -0.3955 -1.5511
C 1.8339 2.8244 -1.5205
C 1.7785 1.5000 -1.9184
H -0.4542 2.8172 0.9451
H -2.2374 1.9935 -1.0210
C 1.3646 -2.3437 2.1407
C -0.9051 0.1812 0.4512
H -1.9063 -0.3823 -1.3715
H 1.5191 -4.4583 1.7794
H 1.0015 -0.2365 2.2749
H -0.2314 -4.4532 0.0310
C 1.0242 -3.5369 1.5077
H -1.2125 0.6608 1.3836
H -2.8578 -0.6357 0.0949
C -2.1688 0.0509 -0.3987
F 2.6851 3.6544 -2.1477
C 1.0483 3.3192 -0.4982
C 0.9007 0.6468 -1.2625
N -2.8242 1.3510 -0.5034
H 1.1248 4.3588 -0.2165
C 0.0422 -3.5329 0.5278

### NC[C@@H](c1ccccc1)c1ccco1, C12H13NO

Frequencies (harmonic, cm-1): 29, 47, 75, 98, 124, 194, 247, 258, 286, 304, 383, 412, 436, 532, 605, 610, 626, 654, 712, 743, 752, 791, 818, 830, 858, 866, 878, 899, 931, 954, 978, 989, 1006, 1019, 1031, 1050, 1053, 1096, 1107, 1129, 1165, 1170, 1176, 1200, 1219, 1228, 1256, 1280, 1315, 1344, 1350, 1384, 1422, 1424, 1488, 1521, 1533, 1549, 1631, 1635, 1653, 1658, 2986, 3037, 3099, 3175, 3178, 3188, 3197, 3208, 3260, 3271, 3292, 3501, 3590
Zero-point energy: 141.5 kcal/mol
Entropy at 298.15 K (vibrations below 60 cm^-1 counted as 60): 459.5 J/(mol K)
Rotational constants (GHz): 1.153, 0.486, 0.394

27
NC[C@@H](c1ccccc1)c1ccco1 C12H13NO
H 0.6321 -1.1331 2.0152
C 0.8081 1.9806 0.1518
H -1.7938 -0.1014 0.7285
C -1.5248 1.8175 1.6431
H 1.7156 2.0467 -0.4338
H -2.4354 1.7482 2.2215
H -0.3418 -1.3705 -2.5745
C 0.4027 -0.2790 -0.8884
N -0.8938 0.6243 -2.7484
C 0.4515 3.0248 1.0002
C 1.4210 -3.5944 0.0097
O 1.1024 -2.6004 -0.8641
H -1.5865 -0.9176 -1.4147
C 0.8421 -1.8056 1.2031
H -0.9957 3.7542 2.4087
C -0.7164 2.9456 1.7484
H 1.2878 0.0408 -1.4455
H -1.5744 0.4375 -3.4717
C 0.0095 0.8450 0.0419
C -0.6849 -0.5636 -1.9291
C 1.2804 -3.1682 1.2859
C -1.1639 0.7760 0.7965
H 1.7214 -4.5267 -0.4306
H 1.4663 -3.7445 2.1744
C 0.7511 -1.5108 -0.1192
H -1.2652 1.3769 -2.1819
H 1.0846 3.8977 1.0731

### Nc1ccc([C@@H](B(O)O)c2ccccc2)cc1, C13H14BNO2

Frequencies (harmonic, cm-1): 24, 28, 40, 50, 82, 100, 159, 222, 261, 267, 273, 308, 348, 394, 410, 415, 470, 485, 509, 552, 566, 612, 626, 632, 635, 650, 660, 715, 737, 762, 797, 829, 832, 839, 863, 875, 886, 934, 952, 970, 990, 1006, 1017, 1031, 1034, 1050, 1056, 1091, 1099, 1145, 1168, 1173, 1200, 1204, 1206, 1231, 1274, 1305, 1319, 1340, 1357, 1366, 1370, 1437, 1470, 1485, 1529, 1557, 1627, 1631, 1649, 1656, 1674, 3037, 3157, 3165, 3168, 3173, 3178, 3182, 3185, 3193, 3206, 3566, 3668, 3823, 3854
Zero-point energy: 157.4 kcal/mol
Entropy at 298.15 K (vibrations below 60 cm^-1 counted as 60): 519.5 J/(mol K)
Rotational constants (GHz): 0.711, 0.311, 0.253

31
Nc1ccc([C@@H](B(O)O)c2ccccc2)cc1 C13H14BNO2
C 2.6422 -1.5299 1.7450
C -0.9843 0.5785 -1.1490
C -1.6598 0.6156 -2.3710
H 4.0787 -1.2598 3.1516
C 0.1836 -0.9593 0.4750
H -0.3320 -0.0232 2.3420
N 3.8328 -1.8731 2.3928
C -1.1076 -0.6341 -0.2496
O -2.8488 0.7403 1.1088
H 4.6127 -2.0105 1.7720
C 0.4288 -0.5601 1.7873
C 2.4053 -1.9384 0.4305
B -2.3196 -0.4697 0.7680
H 1.7965 -0.5226 3.4408
H 0.2881 1.6904 0.1748
H 1.0379 -1.9730 -1.2095
O -2.8464 -1.5885 1.3328
C 1.1980 -1.6524 -0.1876
H -0.8594 3.7438 -3.4061
C 1.6370 -0.8373 2.4173
H -1.3512 -1.4927 -0.8819
H -3.5611 -1.3777 1.9375
H -2.4391 1.4631 0.6260
C -0.2617 1.7080 -0.7576
H -2.2234 -0.2523 -2.6898
C -1.6145 1.7443 -3.1808
H -2.1389 1.7474 -4.1262
C -0.8951 2.8648 -2.7785
H 3.1698 -2.4872 -0.1047
H 0.3504 3.7040 -1.2453
C -0.2190 2.8419 -1.5644

### Nc1ccc([C@@H](F)c2ccccc2)cc1, C13H12FN

Frequencies (harmonic, cm-1): 11, 24, 53, 118, 182, 205, 246, 280, 292, 366, 391, 407, 415, 444, 475, 543, 562, 610, 626, 638, 663, 709, 737, 750, 821, 829, 840, 854, 862, 884, 939, 955, 975, 991, 1007, 1017, 1030, 1037, 1052, 1092, 1106, 1144, 1173, 1197, 1199, 1224, 1235, 1298, 1312, 1325, 1351, 1357, 1363, 1378, 1476, 1483, 1533, 1561, 1634, 1636, 1656, 1657, 1675, 3052, 3169, 3172, 3172, 3184, 3185, 3190, 3194, 3206, 3220, 3573, 3677
Zero-point energy: 137.1 kcal/mol
Entropy at 298.15 K (vibrations below 60 cm^-1 counted as 60): 464.9 J/(mol K)
Rotational constants (GHz): 1.302, 0.330, 0.301

27
Nc1ccc([C@@H](F)c2ccccc2)cc1 C13H12FN
C -0.4397 2.8398 1.6510
C -0.1426 -1.6351 -0.8183
H 0.5003 4.6387 1.7170
C -0.3642 1.2981 -0.2078
N -0.2320 4.1170 2.1675
C -1.2788 -1.0411 -0.0232
H -1.2956 2.0549 3.4566
C -0.9641 0.3028 0.5642
H 0.6641 -2.7595 -3.9103
C 1.0826 -1.8525 -0.1869
H -0.1556 4.1575 3.1696
H -0.0918 1.0860 -1.2332
H 0.3461 3.3173 -0.2912
H -1.7601 -0.1654 2.4974
C 0.7844 -2.5082 -2.8659
C -1.0324 1.8449 2.4282
C 2.1478 -2.3980 -0.8892
F -2.4027 -0.9285 -0.8468
H 1.2026 -1.5818 0.8544
H 3.0925 -2.5624 -0.3904
H -1.5639 -1.7262 0.7780
H 2.8317 -3.1463 -2.7839
C -0.2887 -1.9680 -2.1600
C -1.2931 0.5942 1.8834
C 2.0015 -2.7257 -2.2347
H -1.2372 -1.8037 -2.6479
C -0.1108 2.5514 0.3221

### Nc1ccc([C@@H](O)c2ccccc2)cc1, C13H13NO

Frequencies (harmonic, cm-1): 20, 23, 51, 124, 184, 208, 244, 271, 284, 294, 372, 392, 408, 415, 441, 484, 547, 568, 622, 626, 638, 662, 709, 738, 752, 818, 829, 836, 852, 862, 868, 938, 954, 976, 991, 1006, 1018, 1032, 1048, 1065, 1092, 1108, 1143, 1172, 1194, 1195, 1208, 1230, 1239, 1295, 1309, 1340, 1355, 1356, 1373, 1412, 1475, 1484, 1533, 1557, 1634, 1634, 1655, 1657, 1674, 2996, 3165, 3166, 3170, 3181, 3182, 3189, 3192, 3204, 3221, 3569, 3672, 3840
Zero-point energy: 144.7 kcal/mol
Entropy at 298.15 K (vibrations below 60 cm^-1 counted as 60): 470.5 J/(mol K)
Rotational constants (GHz): 1.274, 0.332, 0.309

28
Nc1ccc([C@@H](O)c2ccccc2)cc1 C13H13NO
C 1.3939 -0.6733 0.9378
H -4.1511 1.9400 -1.9548
H 0.6484 -0.2839 -2.8526
C -1.2782 0.6490 -2.8084
H -1.4967 0.4165 -3.8426
O 2.3547 1.2857 -0.0100
C 1.0100 -2.2253 3.2294
C -1.9075 1.6435 -0.7122
C -2.2125 1.3471 -2.0458
C 1.6060 -0.9749 3.3218
C 0.6051 -2.7037 1.9856
C -0.7030 1.2438 -0.1608
C 0.7956 -1.9309 0.8493
H 0.4701 -2.2996 -0.1157
C -0.0673 0.2579 -2.2467
H 2.2681 1.8975 -0.7438
H 1.9249 -0.5983 4.2838
H 0.8617 -2.8250 4.1162
H -2.6248 2.1878 -0.1112
H 2.2712 0.7692 2.2473
N -3.4039 1.8000 -2.6137
H -0.4853 1.4683 0.8752
C 1.5631 0.1434 -0.3222
C 0.2379 0.5462 -0.9213
H 2.0910 -0.4747 -1.0575
H 0.1405 -3.6763 1.9035
C 1.8006 -0.1998 2.1802
H -3.7125 1.2698 -3.4111